## Calculated conformers (gas phase, atoms numbered as in the SMILES, hydrogens last, machine-learned potential, ±0.4 kJ/mol)

### Nc1ccc(C[C@H](O)[C@@H](O)[N+](=O)[O-])cc1

conformer: shape | ΔE (kJ/mol)
- 1: H16-N1-C2-C3 157°; C4-C5-C6-C7 -101°; C5-C6-C7-O8 -177°; C6-C7-O8-H23 177°; C6-C7-C9-O10 72°; hydrogen bond O8-H···O12 2.23 Å; hydrogen bond O10-H···O8 2.16 Å | 0.0
- 2: H16-N1-C2-C3 26°; C4-C5-C6-C7 100°; C5-C6-C7-O8 -58°; C6-C7-O8-H23 48°; C6-C7-C9-O10 70° | 1.8
- 3: H16-N1-C2-C3 156°; C4-C5-C6-C7 -109°; C5-C6-C7-O8 -170°; C6-C7-O8-H23 -76°; C6-C7-C9-O10 -72°; hydrogen bond O8-H···O12 2.07 Å | 4.2
- 4: H16-N1-C2-C3 27°; C4-C5-C6-C7 87°; C5-C6-C7-O8 -69°; C6-C7-O8-H23 167°; C6-C7-C9-O10 73°; hydrogen bond O10-H···O8 2.15 Å | 5.8
- 5: H16-N1-C2-C3 -27°; C4-C5-C6-C7 103°; C5-C6-C7-O8 66°; C6-C7-O8-H23 175°; C6-C7-C9-O10 82°; hydrogen bond O8-H···O13 2.20 Å; hydrogen bond O10-H···O8 2.09 Å | 9.4

### O=C(O)[C@H](O)[C@H](O)CB(O)O

- 1: O1-C2-O3-H12 0°; O1-C2-C4-O5 4°; C2-C4-O5-H14 -7°; C2-C4-C6-O7 175°; C4-C6-O7-H16 -48°; hydrogen bond O5-H···O1 2.07 Å; hydrogen bond O7-H···O5 2.19 Å; hydrogen bond O11-H···O7 1.92 Å | 0.0
- 2: O1-C2-O3-H12 -1°; O1-C2-C4-O5 71°; C2-C4-O5-H14 -81°; C2-C4-C6-O7 67°; C4-C6-O7-H16 -55°; hydrogen bond O5-H···O7 2.25 Å; hydrogen bond O7-H···O1 2.01 Å; hydrogen bond O10-H···O7 1.95 Å | 6.9
- 3: O1-C2-O3-H12 -180°; O1-C2-C4-O5 -173°; C2-C4-O5-H14 -164°; C2-C4-C6-O7 -175°; C4-C6-O7-H16 77°; hydrogen bond O3-H···O5 1.93 Å; hydrogen bond O11-H···O7 1.99 Å | 14.2
- 4: O1-C2-O3-H12 3°; O1-C2-C4-O5 35°; C2-C4-O5-H14 -30°; C2-C4-C6-O7 -56°; C4-C6-O7-H16 178°; hydrogen bond O5-H···O1 2.18 Å; hydrogen bond O7-H···O11 2.08 Å | 19.0
- 5: O1-C2-O3-H12 172°; O1-C2-C4-O5 -8°; C2-C4-O5-H14 6°; C2-C4-C6-O7 -64°; C4-C6-O7-H16 -89°; hydrogen bond O3-H···O7 1.80 Å; hydrogen bond O5-H···O1 1.99 Å | 22.9

### O=C(O)[C@H](O)[C@@H](O)CB(O)O

- 1: O1-C2-O3-H12 -178°; O1-C2-C4-O5 172°; C2-C4-O5-H14 156°; C2-C4-C6-O7 -68°; C4-C6-O7-H16 50°; hydrogen bond O3-H···O5 1.91 Å; hydrogen bond O7-H···O1 1.97 Å; hydrogen bond O10-H···O7 1.94 Å | 0.0
- 2: O1-C2-O3-H12 2°; O1-C2-C4-O5 -122°; C2-C4-O5-H14 -87°; C2-C4-C6-O7 76°; C4-C6-O7-H16 -63°; hydrogen bond O5-H···O7 2.15 Å | 17.6
- 3: O1-C2-O3-H12 -2°; O1-C2-C4-O5 88°; C2-C4-O5-H14 -85°; C2-C4-C6-O7 69°; C4-C6-O7-H16 -64°; hydrogen bond O5-H···O7 2.14 Å; hydrogen bond O7-H···O1 2.08 Å | 22.3
- 4: O1-C2-O3-H12 3°; O1-C2-C4-O5 -154°; C2-C4-O5-H14 -82°; C2-C4-C6-O7 78°; C4-C6-O7-H16 -70°; hydrogen bond O5-H···O7 2.18 Å | 32.3

### O=C(O)[C@H](O)[C@H](O)CC(F)F

- 1: O1-C2-O3-H12 172°; O1-C2-C4-O5 -10°; C2-C4-O5-H14 9°; C2-C4-C6-O7 -64°; C4-C6-O7-H16 -174°; hydrogen bond O3-H···O7 1.79 Å; hydrogen bond O5-H···O1 1.98 Å | 0.0
- 2: O1-C2-O3-H12 0°; O1-C2-C4-O5 5°; C2-C4-O5-H14 -5°; C2-C4-C6-O7 177°; C4-C6-O7-H16 -48°; hydrogen bond O5-H···O1 2.07 Å; hydrogen bond O7-H···O5 2.25 Å | 0.9
- 3: O1-C2-O3-H12 1°; O1-C2-C4-O5 3°; C2-C4-O5-H14 5°; C2-C4-C6-O7 55°; C4-C6-O7-H16 57°; hydrogen bond O5-H···O1 2.02 Å | 1.0
- 4: O1-C2-O3-H12 0°; O1-C2-C4-O5 -2°; C2-C4-O5-H14 5°; C2-C4-C6-O7 -71°; C4-C6-O7-H16 55°; hydrogen bond O5-H···O1 2.05 Å | 10.3
- 5: O1-C2-O3-H12 0°; O1-C2-C4-O5 2°; C2-C4-O5-H14 -20°; C2-C4-C6-O7 174°; C4-C6-O7-H16 -36°; hydrogen bond O5-H···O1 2.18 Å; hydrogen bond O7-H···O5 2.13 Å | 11.9

### O=C(O)[C@H](O)[C@H](O)CCCl

- 1: O1-C2-O3-H11 173°; O1-C2-C4-O5 -11°; C2-C4-O5-H13 10°; C2-C4-C6-O7 -64°; C4-C6-O7-H15 -83°; hydrogen bond O3-H···O7 1.80 Å; hydrogen bond O5-H···O1 2.00 Å | 0.0
- 2: O1-C2-O3-H11 172°; O1-C2-C4-O5 -10°; C2-C4-O5-H13 9°; C2-C4-C6-O7 -64°; C4-C6-O7-H15 -175°; hydrogen bond O3-H···O7 1.77 Å; hydrogen bond O5-H···O1 1.98 Å | 1.1
- 3: O1-C2-O3-H11 0°; O1-C2-C4-O5 6°; C2-C4-O5-H13 -7°; C2-C4-C6-O7 178°; C4-C6-O7-H15 -49°; hydrogen bond O5-H···O1 2.07 Å; hydrogen bond O7-H···O5 2.27 Å | 4.0
- 4: O1-C2-O3-H11 -179°; O1-C2-C4-O5 178°; C2-C4-O5-H13 -166°; C2-C4-C6-O7 178°; C4-C6-O7-H15 -172°; hydrogen bond O3-H···O5 1.90 Å; hydrogen bond O5-H···O7 2.17 Å | 8.8
- 5: O1-C2-O3-H11 0°; O1-C2-C4-O5 -2°; C2-C4-O5-H13 5°; C2-C4-C6-O7 -74°; C4-C6-O7-H15 61°; hydrogen bond O5-H···O1 2.04 Å | 8.8

### O=C(O)[C@H](O)[C@H](O)COC(F)(F)F

- 1: O1-C2-O3-H14 171°; O1-C2-C4-O5 -11°; C2-C4-O5-H16 10°; C2-C4-C6-O7 -63°; C4-C6-O7-H18 -84°; hydrogen bond O3-H···O7 1.82 Å; hydrogen bond O5-H···O1 2.00 Å; hydrogen bond O7-H···O9 2.18 Å | 0.0
- 2: O1-C2-O3-H14 4°; O1-C2-C4-O5 3°; C2-C4-O5-H16 -4°; C2-C4-C6-O7 -180°; C4-C6-O7-H18 -47°; hydrogen bond O5-H···O1 2.06 Å; hydrogen bond O7-H···O5 2.26 Å | 1.1
- 3: O1-C2-O3-H14 1°; O1-C2-C4-O5 1°; C2-C4-O5-H16 7°; C2-C4-C6-O7 54°; C4-C6-O7-H18 56°; hydrogen bond O5-H···O1 2.03 Å | 4.7
- 4: O1-C2-O3-H14 -177°; O1-C2-C4-O5 177°; C2-C4-O5-H16 -153°; C2-C4-C6-O7 -61°; C4-C6-O7-H18 42°; hydrogen bond O3-H···O5 1.87 Å; hydrogen bond O5-H···O9 1.93 Å; hydrogen bond O7-H···O1 1.90 Å | 5.9
- 5: O1-C2-O3-H14 -179°; O1-C2-C4-O5 178°; C2-C4-O5-H16 -167°; C2-C4-C6-O7 175°; C4-C6-O7-H18 -171°; hydrogen bond O3-H···O5 1.91 Å; hydrogen bond O5-H···O7 2.17 Å | 6.9